# Computed heats of reaction (gas phase, 298.15 K, from a machine-learned potential, ±0.7 kcal/mol)

reaction: ΔH (kcal/mol); Gibbs energy of reaction (kcal/mol)
CS(=O)(=O)c1nc(O)c[nH]1 + nitric acid, O[N+](=O)[O-] → CS(=O)(=O)c1nc(O)c([N+](=O)[O-])[nH]1 + water, O: -28.6; -26.6
CS(=O)(=O)c1nc(O)c[nH]1 + chlorine, ClCl → O=S(=O)(CCl)c1nc(O)c[nH]1 + hydrogen chloride, Cl: -25.3; -24.5
CS(=O)(=O)c1nc(O)c[nH]1 + chlorine, ClCl → CS(=O)(=O)c1nc(O)c(Cl)[nH]1 + hydrogen chloride, Cl: -24.1; -23.8